Bonds broken and formed, computed (gas phase, 298.15 K, bond dissociation enthalpies in kcal/mol, ±0.6 kcal/mol)

CCNC(=O)OCS + F -> FCS + CCNC(=O)O; broken C-O in CCNC(=O)OCS 83.6, F-H in F 136.3; formed C-F in FCS 105.6, O-H in CCNC(=O)O 110.1; ΔH 219.9 - 215.7 = 4.2 kcal/mol

CC(=O)c1nccc(-c2ccccc2)n1 + C -> Cc1ccccc1 + CC(=O)c1ncccn1; broken C-C in CC(=O)c1nccc(-c2ccccc2)n1 114.6, C-H in C 104.7; formed C-C in Cc1ccccc1 103.0, C-H in CC(=O)c1ncccn1 106.4; ΔH 219.3 - 209.4 = 9.9 kcal/mol